**Vibrations, computed (isolated molecules, harmonic)**

C=CCC(=O)OC(=O)COc1ccccc1, C12H12O4:

Vibrational wavenumbers, cm⁻¹: 23, 42, 48, 56, 77, 86, 98, 153, 204, 228, 283, 306, 329, 395, 419, 422, 492, 517, 539, 554, 577, 597, 623, 676, 705, 752, 766, 800, 815, 837, 906, 915, 940, 950, 982, 986, 1000, 1014, 1018, 1042, 1052, 1096, 1111, 1124, 1152, 1172, 1199, 1201, 1253, 1273, 1294, 1323, 1335, 1362, 1367, 1387, 1447, 1471, 1482, 1494, 1533, 1640, 1651, 1700, 1830, 1853, 3038, 3076, 3095, 3144, 3145, 3181, 3186, 3193, 3202, 3209, 3215, 3241
Zero-point energy: 137.1 kcal/mol
Entropy at 298.15 K (vibrations below 60 cm^-1 counted as 60): 520.1 J/(mol K)
Rotational constants (GHz): 0.637, 0.498, 0.327

C=CCC(=O)OC(C)=O, C6H8O3:

Vibrational wavenumbers, cm⁻¹: 60, 68, 77, 102, 112, 212, 236, 342, 409, 430, 541, 573, 601, 647, 724, 805, 915, 955, 956, 980, 1022, 1030, 1068, 1114, 1164, 1250, 1279, 1316, 1333, 1409, 1454, 1473, 1478, 1486, 1693, 1820, 1852, 3066, 3080, 3135, 3142, 3148, 3162, 3185, 3243
Zero-point energy: 83.1 kcal/mol
Entropy at 298.15 K (vibrations below 60 cm^-1 counted as 60): 414.0 J/(mol K)
Rotational constants (GHz): 1.863, 1.635, 1.068